# Calculated geometry (isolated molecules, Å, at the energy minimum)

17
C4H9NO2S
S 0.299 0.093 -1.309
O -0.568 -1.052 -1.372
C -0.687 1.502 -0.942
H -0.296 0.009 1.499
C 1.346 -0.067 0.116
H -0.158 2.445 -0.951
H 1.794 0.915 0.265
H -0.200 -2.219 0.492
H 2.123 -0.767 -0.194
H -0.022 -2.355 2.109
O 1.129 0.435 -2.425
H -2.619 2.241 -0.587
H 1.265 -0.371 2.214
N 0.418 -2.011 1.267
C 0.624 -0.572 1.355
H -2.456 0.397 -0.784
C -1.995 1.375 -0.753
SMILES: C=CS(=O)(=O)CCN

16
C5H8O3
H 0.505 1.595 -0.867
H 2.220 -1.899 -1.899
C -1.330 1.245 0.267
H 0.335 -0.895 0.927
C 1.375 -1.493 -1.352
O 1.905 -0.607 -0.382
C 0.917 -0.087 0.472
C -1.860 0.658 1.529
C -0.001 0.864 -0.244
H 0.826 -2.309 -0.873
O -2.330 1.336 2.409
O -1.190 0.336 -0.826
H 0.705 -0.982 -2.045
H 1.448 0.451 1.257
H -1.805 -0.440 1.604
H -1.718 2.227 0.023
SMILES: COC[C@H]1O[C@H]1C=O

16
C6H7NO2
C 1.338 -2.293 0.946
H -1.334 -0.917 0.077
C -1.222 0.071 -0.362
H -0.714 -0.512 -2.473
C -0.009 0.872 0.181
O -2.482 0.661 -0.331
C 1.104 -1.127 1.141
C 0.792 0.288 1.337
N -0.563 0.070 -1.664
H -2.424 1.510 -0.776
H 0.237 0.411 2.268
H 1.722 0.849 1.435
O 1.661 0.865 -1.727
H 1.563 -3.318 0.784
H -0.265 1.912 0.380
C 0.596 0.659 -1.215
SMILES: C#CC[C@H]1C(=O)N[C@@H]1O

10
C3H2N2O3
C 0.266 -0.329 0.218
O 1.468 -1.649 1.656
C -0.733 0.606 -1.433
H -1.267 1.156 -2.186
H -0.877 1.570 0.541
O -0.114 -0.514 -1.854
N 0.525 -1.112 -0.793
N 0.786 -0.651 1.535
O 0.478 0.133 2.424
C -0.532 0.790 -0.108
SMILES: O=[N+]([O-])c1ccon1

30
C12H14N2O2
C -1.607 -1.344 3.238
C 0.563 -2.002 0.062
H -2.455 -0.669 3.128
H -1.660 -1.807 4.222
C 0.183 -0.062 -0.719
H -0.060 3.613 -5.203
H -0.747 2.038 2.332
H 2.719 -1.640 0.329
H -1.707 -2.129 2.488
C -0.097 1.282 -0.929
H -0.144 -1.806 -2.053
H -0.280 2.904 -2.203
C -0.200 0.060 1.706
H 1.571 -1.380 -1.859
H -0.190 0.171 3.830
O -0.095 3.274 -4.307
C 1.921 -2.366 0.584
H -0.131 -2.827 0.210
C 0.227 1.323 -3.351
H 0.543 -1.285 3.181
N 0.240 1.907 -4.492
H -0.662 3.059 0.131
O 2.162 -3.340 1.254
C 0.121 -0.625 0.545
C 0.590 -1.368 -1.379
N -0.060 1.923 -2.161
C -0.290 -0.591 3.055
H 0.466 0.271 -3.348
C -0.435 2.004 0.224
C -0.484 1.414 1.487
SMILES: CCc1ccc(N/C=N\O)c2c1[C@H](C=O)C2

23
C7H12F3N
H -0.688 1.705 -1.613
H 0.918 1.121 1.772
C 0.042 -1.064 0.202
H -0.582 1.320 2.653
C -0.437 -0.732 -2.164
F -1.287 -0.110 -2.988
F 0.786 -0.589 -2.741
H -0.458 2.807 0.614
N -0.536 -0.229 -0.869
H -1.818 1.687 0.547
C -0.728 1.753 0.541
C -0.467 -0.519 1.535
H -1.549 -0.666 1.572
H -0.027 -1.104 2.343
C 1.566 -1.176 0.163
H 1.902 -1.795 0.994
C -0.161 0.964 1.713
F -0.711 -2.037 -2.200
H -0.375 -2.060 0.070
H 1.902 -1.637 -0.763
C -0.214 1.199 -0.776
H 2.053 -0.206 0.252
H 0.866 1.366 -0.856
SMILES: C[C@H]1CCCCN1C(F)(F)F